# Computed reaction enthalpies from bond strengths (gas phase, 298.15 K, bond dissociation enthalpies in kJ/mol, machine-learned potential, ±2 kJ/mol)

C#CC1CC1S(C)(=O)=O + ammonia, N → C#CC1CC1S(N)(=O)=O + methane, C: ΔH -11.0 kJ/mol
  broken: S-C in C#CC1CC1S(C)(=O)=O 307.5, N-H in ammonia, N 448.6
  formed: S-N in C#CC1CC1S(N)(=O)=O 329.1, C-H in methane, C 438.0